## Conformers (computed, gas phase, atoms numbered as in the SMILES, hydrogens last, machine-learned potential, ±0.004 eV)

### COc1cccc(C(=O)O[C@@H]2CCC[C@H]3CCCS[C@@H]32)c1

conformer	shape	energy above the lowest (eV)
1	C1-O2-C3-C4 -180°; C6-C7-C8-O9 12°; C7-C8-O10-C11 -176°; C8-O10-C11-C12 -82°; O10 on C11 axial; C16 on C15 equatorial; S19 on C20 equatorial; C14 on C15 equatorial; C11 on C20 equatorial	0.000
2	C1-O2-C3-C4 0°; C6-C7-C8-O9 5°; C7-C8-O10-C11 -179°; C8-O10-C11-C12 -83°; O10 on C11 axial; C16 on C15 equatorial; S19 on C20 equatorial; C14 on C15 equatorial; C11 on C20 equatorial	0.032
3	C1-O2-C3-C4 -179°; C6-C7-C8-O9 -178°; C7-C8-O10-C11 -177°; C8-O10-C11-C12 -84°	0.194
4	C1-O2-C3-C4 -1°; C6-C7-C8-O9 1°; C7-C8-O10-C11 -179°; C8-O10-C11-C12 -84°	0.218
5	C1-O2-C3-C4 179°; C6-C7-C8-O9 178°; C7-C8-O10-C11 -179°; C8-O10-C11-C12 -95°	0.242

### COc1cccc(C(=O)O[C@@H]2CCC[C@H]3CCCS[C@H]32)c1

conformer	shape	energy above the lowest (eV)
1	C1-O2-C3-C4 -180°; C6-C7-C8-O9 -2°; C7-C8-O10-C11 179°; C8-O10-C11-C12 -82°	0.000
2	C1-O2-C3-C4 1°; C6-C7-C8-O9 -5°; C7-C8-O10-C11 178°; C8-O10-C11-C12 -83°	0.014
3	C1-O2-C3-C4 180°; C6-C7-C8-O9 1°; C7-C8-O10-C11 -179°; C8-O10-C11-C12 -83°	0.065
4	C1-O2-C3-C4 180°; C6-C7-C8-O9 -2°; C7-C8-O10-C11 -179°; C8-O10-C11-C12 -159°	0.072
5	C1-O2-C3-C4 0°; C6-C7-C8-O9 -4°; C7-C8-O10-C11 179°; C8-O10-C11-C12 -84°	0.084

### O=CC[C@@H](Cc1ccc(Cl)cc1)[N+](=O)[O-]

conformer	shape	energy above the lowest (eV)
1	O1-C2-C3-C4 2°; C2-C3-C4-C5 70°; C3-C4-C5-C6 55°; C4-C5-C6-C7 80°; C3-C4-N13-O14 171°	0.000
2	O1-C2-C3-C4 3°; C2-C3-C4-C5 74°; C3-C4-C5-C6 -177°; C4-C5-C6-C7 84°; C3-C4-N13-O14 -70°	0.002
3	O1-C2-C3-C4 -12°; C2-C3-C4-C5 171°; C3-C4-C5-C6 56°; C4-C5-C6-C7 -98°; C3-C4-N13-O14 -11°	0.006
4	O1-C2-C3-C4 -8°; C2-C3-C4-C5 176°; C3-C4-C5-C6 -66°; C4-C5-C6-C7 105°; C3-C4-N13-O14 158°	0.008

### CCC[C@@H](C)OC(=O)CC(N)=O

conformer	shape	energy above the lowest (eV)
1	C1-C2-C3-C4 180°; C2-C3-C4-C5 176°; C3-C4-O6-C7 156°; C4-O6-C7-O8 -2°; O6-C7-C9-C10 144°; hydrogen bond N11-H···O8 2.00 Å	0.000
2	C1-C2-C3-C4 176°; C2-C3-C4-C5 67°; C3-C4-O6-C7 83°; C4-O6-C7-O8 0°; O6-C7-C9-C10 146°; hydrogen bond N11-H···O8 2.00 Å	0.024
3	C1-C2-C3-C4 -177°; C2-C3-C4-C5 -58°; C3-C4-O6-C7 156°; C4-O6-C7-O8 -2°; O6-C7-C9-C10 145°; hydrogen bond N11-H···O8 1.99 Å	0.039
4	C1-C2-C3-C4 59°; C2-C3-C4-C5 62°; C3-C4-O6-C7 84°; C4-O6-C7-O8 0°; O6-C7-C9-C10 145°; hydrogen bond N11-H···O8 2.00 Å	0.043

### C1C[C@@H]2COCS[C@@H]2CN1

conformer	shape	energy above the lowest (eV)
1	differs in other angles	0.000
2	differs in other angles	0.026
3	differs in other angles	0.041
4	differs in other angles	0.159
5	differs in other angles	0.218

### C1C[C@@H]2COCS[C@H]2CN1

conformer	shape	energy above the lowest (eV)
1	differs in other angles	0.000
2	differs in other angles	0.059
3	differs in other angles	0.277